Bond lengths and angles (computed, gas phase, atoms numbered as in the SMILES, hydrogens last):

Cc1ccc(C[SiH2]N(C)C)cc1

bond	length (Å)
C1-C2	1.503
C2:C3	1.395
C3:C4	1.389
C4:C5	1.397
C5-C6	1.501
C6-Si7	1.885
Si7-N8	1.708
N8-C9	1.448
N8-C10	1.451
C5:C11	1.394
C11:C12	1.391
C12:C2	1.393

angle	value (degrees)
C1-C2-C3	120.9
C1-C2-C12	121.3
C3-C2-C12	117.8
C2-C3-C4	121.2
C3-C4-C5	121.0
C4-C5-C6	121.1
C4-C5-C11	117.8
C6-C5-C11	121.0
C5-C6-Si7	109.3
C6-Si7-N8	114.6
Si7-N8-C9	121.2
Si7-N8-C10	122.0
C9-N8-C10	113.1
C5-C11-C12	121.1

Cc1ccc(C[SiH2]P(C)C)cc1

bond	length (Å)
C1-C2	1.503
C2:C3	1.394
C3:C4	1.390
C4:C5	1.395
C5-C6	1.502
C6-Si7	1.883
Si7-P8	2.239
P8-C9	1.850
P8-C10	1.853
C5:C11	1.396
C11:C12	1.390
C12:C2	1.395

angle	value (degrees)
C1-C2-C3	121.0
C1-C2-C12	121.1
C3-C2-C12	117.9
C2-C3-C4	121.1
C3-C4-C5	120.9
C4-C5-C6	121.0
C4-C5-C11	118.0
C6-C5-C11	120.9
C5-C6-Si7	109.9
C6-Si7-P8	110.8
Si7-P8-C9	99.7
Si7-P8-C10	96.9
C9-P8-C10	99.3
C5-C11-C12	121.0

Cc1ccc([SiH2]CCC#N)cc1

bond	length (Å)
C1-C2	1.502
C2:C3	1.395
C3:C4	1.389
C4:C5	1.401
C5-Si6	1.859
Si6-C7	1.886
C7-C8	1.536
C8-C9	1.464
C9#N10	1.156
C5:C11	1.401
C11:C12	1.391
C12:C2	1.394

angle	value (degrees)
C1-C2-C3	120.8
C1-C2-C12	120.9
C3-C2-C12	118.3
C2-C3-C4	120.9
C3-C4-C5	121.2
C4-C5-Si6	121.4
C4-C5-C11	117.7
Si6-C5-C11	120.8
C5-Si6-C7	109.3
Si6-C7-C8	114.2
C7-C8-C9	112.2
C8-C9-N10	178.3
C5-C11-C12	121.0
C11-C12-C2	121.0

Cc1ccc([SiH2]COc2ccccc2)cc1

bond	length (Å)
C1-C2	1.502
C2:C3	1.396
C3:C4	1.388
C4:C5	1.402
C5-Si6	1.857
Si6-C7	1.885
C7-O8	1.427
O8-C9	1.364
C9:C10	1.396
C10:C11	1.385
C11:C12	1.395
C12:C13	1.386
C13:C14	1.395
C5:C15	1.399
C15:C16	1.391
C16:C2	1.393
C14:C9	1.391

angle	value (degrees)
C1-C2-C3	120.7
C1-C2-C16	121.0
C3-C2-C16	118.3
C2-C3-C4	121.0
C3-C4-C5	121.0
C4-C5-Si6	121.5
C4-C5-C15	117.7
Si6-C5-C15	120.8
C5-Si6-C7	111.2
Si6-C7-O8	106.9
C7-O8-C9	117.5
O8-C9-C10	115.6
O8-C9-C14	124.3
C10-C9-C14	120.1